Vibrations, computed (gas phase, harmonic)

**N#CCC(=O)CC(=O)c1cccs1, C9H7NO2S**

Frequencies (harmonic, cm-1): 18, 31, 61, 83, 118, 147, 172, 207, 265, 346, 369, 443, 450, 480, 503, 543, 573, 621, 670, 737, 751, 768, 793, 855, 879, 927, 938, 952, 969, 985, 1080, 1102, 1159, 1212, 1239, 1266, 1276, 1305, 1358, 1392, 1441, 1449, 1457, 1562, 1717, 1789, 2298, 3056, 3077, 3120, 3141, 3217, 3232, 3252
Zero-point energy: 3.834 eV
Entropy at 298.15 K (vibrations below 60 cm^-1 counted as 60): 468.1 J/(mol K)
Rotational constants (GHz): 1.396, 0.397, 0.379

**N#CCC(=O)CC(=O)c1ccncc1, C10H8N2O2**

Frequencies (harmonic, cm-1): 21, 31, 52, 81, 124, 140, 168, 207, 303, 346, 375, 380, 424, 452, 480, 511, 549, 612, 670, 673, 748, 792, 801, 824, 892, 939, 964, 978, 992, 1007, 1011, 1025, 1087, 1107, 1159, 1212, 1233, 1244, 1256, 1272, 1306, 1350, 1366, 1440, 1441, 1448, 1528, 1609, 1640, 1745, 1789, 2300, 3051, 3078, 3115, 3139, 3182, 3186, 3209, 3218
Zero-point energy: 4.419 eV
Entropy at 298.15 K (vibrations below 60 cm^-1 counted as 60): 471.0 J/(mol K)
Rotational constants (GHz): 1.428, 0.376, 0.358